**Calculated conformers (isolated molecules, atoms numbered as in the SMILES, hydrogens last, ±0.1 kcal/mol)**

**C#C[C@@]1(C(=O)OCC)CCCO[C@@]1(O)C(F)F**

| conformer | shape | energy above the lowest (kcal/mol) |
| --- | --- | --- |
| 1 | C2-C3-C4-O5 -173°; C3-C4-O6-C7 179°; C4-O6-C7-C8 -83°; O12-C13-O14-H30 -156°; O12-C13-C15-F16 172°; C2 on C3 axial; C4 on C3 equatorial; O14 on C13 axial; C15 on C13 equatorial; hydrogen bond O14-H···O5 1.82 Å | 0.00 |
| 2 | C2-C3-C4-O5 -177°; C3-C4-O6-C7 -179°; C4-O6-C7-C8 178°; O12-C13-O14-H30 -154°; O12-C13-C15-F16 53°; C2 on C3 axial; C4 on C3 equatorial; O14 on C13 axial; C15 on C13 equatorial; hydrogen bond O14-H···O5 1.80 Å | 0.60 |
| 3 | C2-C3-C4-O5 -175°; C3-C4-O6-C7 178°; C4-O6-C7-C8 -83°; O12-C13-O14-H30 -155°; O12-C13-C15-F16 53°; C2 on C3 axial; C4 on C3 equatorial; O14 on C13 axial; C15 on C13 equatorial; hydrogen bond O14-H···O5 1.80 Å | 0.87 |
| 4 | C2-C3-C4-O5 156°; C3-C4-O6-C7 -176°; C4-O6-C7-C8 176°; O12-C13-O14-H30 65°; O12-C13-C15-F16 179°; C2 on C3 axial; C4 on C3 equatorial; O14 on C13 axial; C15 on C13 equatorial | 2.61 |
| 5 | C2-C3-C4-O5 10°; C3-C4-O6-C7 180°; C4-O6-C7-C8 84°; O12-C13-O14-H30 -161°; O12-C13-C15-F16 176°; C2 on C3 axial; C4 on C3 equatorial; O14 on C13 axial; C15 on C13 equatorial | 2.84 |

**C#C[C@@]1(C(=O)OCC)CCCO[C@]1(O)C(F)F**

| conformer | shape | energy above the lowest (kcal/mol) |
| --- | --- | --- |
| 1 | C2-C3-C4-O5 -102°; C3-C4-O6-C7 -173°; C4-O6-C7-C8 81°; O12-C13-O14-H30 -73°; O12-C13-C15-F16 -165°; C2 on C3 equatorial; C4 on C3 axial; O14 on C13 axial; C15 on C13 equatorial | 0.00 |
| 2 | C2-C3-C4-O5 -105°; C3-C4-O6-C7 -178°; C4-O6-C7-C8 -83°; O12-C13-O14-H30 -73°; O12-C13-C15-F16 -165°; C2 on C3 equatorial; C4 on C3 axial; O14 on C13 axial; C15 on C13 equatorial | 0.05 |
| 3 | C2-C3-C4-O5 103°; C3-C4-O6-C7 177°; C4-O6-C7-C8 83°; O12-C13-O14-H30 -73°; O12-C13-C15-F16 -170°; C2 on C3 equatorial; C4 on C3 axial; O14 on C13 axial; C15 on C13 equatorial | 0.79 |
| 4 | C2-C3-C4-O5 130°; C3-C4-O6-C7 179°; C4-O6-C7-C8 82°; O12-C13-O14-H30 -68°; O12-C13-C15-F16 79°; C2 on C3 equatorial; C4 on C3 axial; O14 on C13 axial; C15 on C13 equatorial | 1.47 |

**CC(=O)OCc1cccc(CC(=O)O)c1**

| conformer | shape | energy above the lowest (kcal/mol) |
| --- | --- | --- |
| 1 | C1-C2-O4-C5 -176°; C2-O4-C5-C6 83°; O4-C5-C6-C7 80°; C9-C10-C11-C12 85°; C10-C11-C12-O13 99° | 0.00 |
| 2 | C1-C2-O4-C5 -178°; C2-O4-C5-C6 85°; O4-C5-C6-C7 83°; C9-C10-C11-C12 68°; C10-C11-C12-O13 -15° | 0.04 |
| 3 | C1-C2-O4-C5 -176°; C2-O4-C5-C6 84°; O4-C5-C6-C7 78°; C9-C10-C11-C12 -85°; C10-C11-C12-O13 96° | 0.05 |
| 4 | C1-C2-O4-C5 -177°; C2-O4-C5-C6 84°; O4-C5-C6-C7 80°; C9-C10-C11-C12 95°; C10-C11-C12-O13 7° | 0.08 |
| 5 | C1-C2-O4-C5 177°; C2-O4-C5-C6 -86°; O4-C5-C6-C7 -87°; C9-C10-C11-C12 -85°; C10-C11-C12-O13 5° | 0.09 |

**C1CNCC[C@@H](NC[C@@H]2CCC[C@@H]3CSC[C@@H]32)C1**

| conformer | shape | energy above the lowest (kcal/mol) |
| --- | --- | --- |
| 1 | C5-C6-N7-C8 -173°; C6-N7-C8-C9 166°; N7-C8-C9-C10 -180°; C8 on C9 equatorial; C14 on C13 equatorial; C16 on C17 axial | 0.00 |
| 2 | C5-C6-N7-C8 -160°; C6-N7-C8-C9 -179°; N7-C8-C9-C10 -178°; C8 on C9 equatorial; C14 on C13 equatorial; C16 on C17 axial | 1.11 |
| 3 | C5-C6-N7-C8 -59°; C6-N7-C8-C9 -176°; N7-C8-C9-C10 -180°; C8 on C9 equatorial; C14 on C13 equatorial; C16 on C17 axial | 1.48 |
| 4 | C5-C6-N7-C8 -158°; C6-N7-C8-C9 -177°; N7-C8-C9-C10 -62°; C8 on C9 equatorial; C14 on C13 equatorial; C16 on C17 axial | 2.15 |
| 5 | C5-C6-N7-C8 -63°; C6-N7-C8-C9 -173°; N7-C8-C9-C10 -179°; C8 on C9 equatorial; C14 on C13 equatorial; C16 on C17 axial | 2.16 |

**C1CNCC[C@@H](NC[C@@H]2CCC[C@@H]3CSC[C@H]32)C1**

| conformer | shape | energy above the lowest (kcal/mol) |
| --- | --- | --- |
| 1 | C5-C6-N7-C8 -156°; C6-N7-C8-C9 178°; N7-C8-C9-C10 -164°; C8 on C9 equatorial; C14 on C13 equatorial; C16 on C17 equatorial | 0.00 |
| 2 | C5-C6-N7-C8 75°; C6-N7-C8-C9 -175°; N7-C8-C9-C10 -63°; C8 on C9 equatorial; C14 on C13 equatorial; C16 on C17 equatorial | 1.48 |
| 3 | C5-C6-N7-C8 -156°; C6-N7-C8-C9 102°; N7-C8-C9-C10 -61°; C8 on C9 equatorial; C14 on C13 equatorial; C16 on C17 equatorial | 1.78 |
| 4 | C5-C6-N7-C8 -172°; C6-N7-C8-C9 59°; N7-C8-C9-C10 45°; C8 on C9 equatorial; C14 on C13 equatorial; C16 on C17 equatorial | 2.37 |

**C1CNCC[C@@H](NC[C@@H]2CCC[C@H]3CSC[C@@H]23)C1**

| conformer | shape | energy above the lowest (kcal/mol) |
| --- | --- | --- |
| 1 | C5-C6-N7-C8 -62°; C6-N7-C8-C9 -173°; N7-C8-C9-C10 -174°; C8 on C9 axial; C14 on C13 equatorial; C16 on C17 axial | 0.00 |
| 2 | C5-C6-N7-C8 -168°; C6-N7-C8-C9 48°; N7-C8-C9-C10 179°; C8 on C9 axial; C14 on C13 equatorial; C16 on C17 axial | 0.42 |
| 3 | C5-C6-N7-C8 78°; C6-N7-C8-C9 174°; N7-C8-C9-C10 -158°; C8 on C9 equatorial; C14 on C13 axial; C16 on C17 equatorial | 0.58 |
| 4 | C5-C6-N7-C8 -70°; C6-N7-C8-C9 -113°; N7-C8-C9-C10 -177°; C8 on C9 axial; C14 on C13 equatorial; C16 on C17 axial | 1.57 |
| 5 | C5-C6-N7-C8 74°; C6-N7-C8-C9 -178°; N7-C8-C9-C10 -64°; C8 on C9 axial; C14 on C13 equatorial; C16 on C17 axial | 1.63 |